**Calculated heats of reaction (gas phase, 298.15 K, ±0.6 kcal/mol)**

reaction	type	ΔH (kcal/mol)
C=NCc1ccc(C#N)cc1 + O[N+](=O)[O-] -> C=NCc1ccc(C#N)c([N+](=O)[O-])c1 + O	nitration of the aromatic ring with nitric acid	-23.9
C=NCc1ccc(C(F)(F)F)cc1 + ClCl -> C=NC(Cl)c1ccc(C(F)(F)F)cc1 + Cl	chlorination of a saturated carbon	-29.0
C=NCc1ccc(Cl)cc1 + [H][H] -> CNCc1ccc(Cl)cc1	hydrogenation of the C=N bond	-24.3
C=NCc1ccc(F)cc1 + ClCl -> C=NCc1ccc(F)c(Cl)c1 + Cl	chlorination of the aromatic ring	-26.8
C=NCc1ccc([N+](=O)[O-])cc1 + ClCl -> C=NCc1ccc([N+](=O)[O-])cc1Cl + Cl	chlorination of the aromatic ring	-28.8
C=NCc1ccccc1 + ClCl -> C=NCc1ccc(Cl)cc1 + Cl	chlorination of the aromatic ring	-29.6
C=NCc1ccco1 + ClCl -> C=NC(Cl)c1ccco1 + Cl	chlorination of a saturated carbon	-30.1
C=NCc1cccs1 + C -> C=NC + Cc1cccs1	exchange of groups with methane	2.5
C=NCc1ccncc1 + [H][H] -> CNCc1ccncc1	hydrogenation of the C=N bond	-24.3
CC#CC=NCC(C)=O + NO -> CC#CC=NCC(C)=NO + O	oxime formation	-10.9
CC#CCN=CCCl + O -> CC#CCN=CCO + Cl	exchange of chlorine for hydroxyl	2.7
CC(=O)C=NCC1CCC1 + CN -> CN=C(C)C=NCC1CCC1 + O	imine formation with methylamine	-3.0